Calculated positions (Å) and forces (kJ/mol/Å, ±0.9), distorted molecules. Atoms in the order of the SMILES, hydrogens last

COc1ccc([C@@H]2C=C(CC#N)C2)cc1

Energy above the relaxed shape: 172.1 kJ/mol

| atom | x (Å) | y (Å) | z (Å) | Fx (kJ/mol/Å) | Fy (kJ/mol/Å) | Fz (kJ/mol/Å) |
| --- | --- | --- | --- | --- | --- | --- |
| C1 | -4.864 | -1.285 | 0.781 | 0.1 | -0.9 | -1.6 |
| O2 | -4.019 | -0.153 | 0.747 | 3.0 | 1.7 | -0.5 |
| C3 | -2.696 | -0.380 | 0.520 | -3.1 | 0.4 | 1.1 |
| C4 | -1.883 | 0.757 | 0.492 | -0.6 | -2.1 | -0.8 |
| C5 | -0.525 | 0.631 | 0.271 | 0.6 | 0.0 | 0.9 |
| C6 | 0.063 | -0.624 | 0.069 | 2.2 | -0.2 | 2.3 |
| C7 | 1.536 | -0.752 | -0.188 | -8.9 | -6.2 | -2.6 |
| C8 | 2.472 | 0.047 | 0.702 | 21.6 | 17.7 | 15.2 |
| C9 | 2.983 | 0.759 | -0.309 | -195.9 | -162.7 | -172.0 |
| C10 | 3.902 | 1.762 | -0.696 | 322.7 | 173.4 | 707.4 |
| C11 | 3.472 | 3.061 | -0.967 | -111.5 | 95.9 | -179.3 |
| N12 | 3.010 | 4.020 | -1.418 | 1.7 | 49.6 | 29.7 |
| C13 | 2.129 | 0.100 | -1.368 | -48.2 | -47.5 | 21.8 |
| C14 | -0.759 | -1.740 | 0.100 | -3.6 | -2.3 | 1.4 |
| C15 | -2.135 | -1.635 | 0.325 | 4.2 | 3.2 | -1.4 |
| H16 | -4.575 | -1.969 | 1.580 | 0.2 | -1.1 | 1.3 |
| H17 | -4.850 | -1.817 | -0.172 | -0.1 | 0.4 | 0.4 |
| H18 | -5.862 | -0.907 | 0.970 | -0.8 | 0.1 | 0.0 |
| H19 | -2.340 | 1.723 | 0.647 | -0.1 | 1.0 | 0.3 |
| H20 | 0.093 | 1.520 | 0.256 | 0.1 | 1.0 | 0.0 |
| H21 | 1.806 | -1.806 | -0.264 | 0.2 | -0.7 | 3.0 |
| H22 | 2.642 | 0.036 | 1.770 | 2.3 | 2.5 | 1.6 |
| H23 | 4.849 | 1.505 | -1.042 | 115.8 | -66.0 | -146.9 |
| H24 | 4.436 | 2.046 | 0.583 | -104.1 | -54.8 | -282.3 |
| H25 | 2.664 | -0.469 | -2.128 | 2.7 | -0.5 | -0.1 |
| H26 | 1.397 | 0.751 | -1.847 | 0.0 | 0.5 | 1.4 |
| H27 | -0.329 | -2.722 | -0.052 | 0.5 | -0.4 | -0.2 |
| H28 | -2.739 | -2.528 | 0.342 | -1.0 | -2.0 | 0.0 |

Bond to hydrogen, length, relaxed length, force on H away from its neighbour:
C1–H16 1.091 1.091 1.7
C1–H17 1.092 1.092 -0.5
C1–H18 1.084 1.084 0.8
C4–H19 1.080 1.080 1.0
C5–H20 1.083 1.083 0.9
C7–H21 1.091 1.091 0.5
C8–H22 1.082 1.082 1.9
C10–H23 1.040 1.092 170.6
C10–H24 1.415 1.089 -305.5
C13–H25 1.090 1.090 1.7
C13–H26 1.090 1.090 -0.3
C14–H27 1.083 1.083 0.6
C15–H28 1.078 1.078 2.2

FC(F)CC[SiH3]

Energy above the relaxed shape: 85.0 kJ/mol

| atom | x (Å) | y (Å) | z (Å) | Fx (kJ/mol/Å) | Fy (kJ/mol/Å) | Fz (kJ/mol/Å) |
| --- | --- | --- | --- | --- | --- | --- |
| F1 | -1.361 | 1.689 | -2.112 | -280.5 | 178.8 | -25.1 |
| C2 | -0.562 | 0.741 | -1.750 | 326.9 | -112.0 | -355.1 |
| F3 | -0.843 | -0.387 | -2.522 | -57.5 | -0.5 | 49.7 |
| C4 | -0.577 | 0.427 | -0.347 | 24.5 | 198.7 | 264.3 |
| C5 | 0.586 | -0.469 | 0.091 | -79.5 | -198.7 | -24.4 |
| Si6 | 0.620 | -0.721 | 1.980 | -49.0 | -140.1 | -54.6 |
| H7 | 0.380 | 1.070 | -2.256 | 17.0 | -45.1 | 135.7 |
| H8 | -0.481 | 1.486 | 0.182 | -19.3 | -198.6 | -81.5 |
| H9 | -1.581 | 0.061 | -0.099 | 31.7 | -15.4 | 9.7 |
| H10 | 0.458 | -1.551 | -0.450 | 68.6 | 254.8 | 114.2 |
| H11 | 1.545 | 0.033 | -0.123 | -29.4 | -50.1 | -40.4 |
| H12 | 1.742 | -1.742 | 2.239 | -66.9 | 80.5 | 11.0 |
| H13 | -0.728 | -1.306 | 2.454 | 92.3 | 36.6 | -25.6 |
| H14 | 0.789 | 0.592 | 2.602 | 21.0 | 10.8 | 21.9 |

Bond to hydrogen, length, relaxed length, force on H away from its neighbour:
C2–H7 1.119 1.090 -60.3
C4–H8 1.188 1.090 -214.9
C4–H9 1.097 1.092 -21.7
C5–H10 1.216 1.091 -284.6
C5–H11 1.103 1.093 -40.5
Si6–H12 1.539 1.476 -100.3
Si6–H13 1.544 1.477 -102.3
Si6–H14 1.463 1.477 21.4